**Calculated tautomeric equilibria (gas phase, 298.15 K, from a machine-learned potential, ±1.5 kJ/mol)**

| tautomer A | tautomer B | ΔH (A to B) (kJ/mol) | ΔG (A to B) (kJ/mol) | B at equilibrium (%) |
| --- | --- | --- | --- | --- |
| S=C1CC(S)=CC=N1 | Sc1ccnc(S)c1 | -109 | -108 | >99 |
| S=C1C=C(S)N=CC1 | Sc1ccnc(S)c1 | -99 | -98 | >99 |
| S=C1CC=NC(=S)C1 | Sc1ccnc(S)c1 | -128 | -128 | >99 |
| S=c1cc[nH]c(S)c1 | Sc1ccnc(S)c1 | -41 | -39 | >99 |
| COCC=C(S)OCO | COCCC(=S)OCO | -61 | -60 | >99 |
| N=C(O)Oc1ncno1 | NC(=O)Oc1ncno1 | -75 | -77 | >99 |
| O=[N+]([O-])OC=[N+]([O-])O | O=[N+]([O-])CO[N+](=O)[O-] | -60 | -57 | >99 |
| N=C(O)NCF | NC(=O)NCF | -62 | -61 | >99 |
| NC(O)=NCF | NC(=O)NCF | -58 | -59 | >99 |
| C#Cc1cccc(=N)[nH]1 | C#Cc1cccc(N)n1 | -56 | -56 | >99 |